**Bond dissociation enthalpies, computed (isolated molecules, 298.15 K, ±1.8 kJ/mol)**

**OCCSCBr**

| bond | radicals formed | bond dissociation enthalpy (kJ/mol) |
| --- | --- | --- |
| O-H | [O]CCSCBr + hydrogen atom ([H]) | 443.1 |
| C-H | OC[CH]SCBr + hydrogen atom ([H]) | 397.0 |
| C-H | O[CH]CSCBr + hydrogen atom ([H]) | 396.2 |
| C-H | OCCS[CH]Br + hydrogen atom ([H]) | 392.3 |
| C-O | hydroxyl radical ([OH]) + [CH2]CSCBr | 391.3 |
| C-C | [CH2]O + [CH2]SCBr | 339.9 |
| C-S | [CH2]CO + [S]CBr | 320.4 |
| C-S | OCC[S] + [CH2]Br | 302.6 |
| C-Br | [CH2]SCCO + bromine atom ([Br]) | 259.4 |

**Sc1ncc(Br)s1**

| bond | radicals formed | bond dissociation enthalpy (kJ/mol) |
| --- | --- | --- |
| C-H | Sc1n[c]c(Br)s1 + hydrogen atom ([H]) | 484.9 |
| C-S | sulfanyl radical ([SH]) + Brc1cn[c]s1 | 360.3 |
| C-Br | Sc1nc[c]s1 + bromine atom ([Br]) | 349.9 |
| S-H | [S]c1ncc(Br)s1 + hydrogen atom ([H]) | 328.8 |

**CC(N)P(C)C**

| bond | radicals formed | bond dissociation enthalpy (kJ/mol) |
| --- | --- | --- |
| C-H | [CH2]C(N)P(C)C + hydrogen atom ([H]) | 417.2 |
| N-H | CC([NH])P(C)C + hydrogen atom ([H]) | 407.8 |
| C-H | [CH2]P(C)C(C)N + hydrogen atom ([H]) | 405.0 |
| C-H | C[C](N)P(C)C + hydrogen atom ([H]) | 365.6 |
| C-N | C[CH]P(C)C + amino radical ([NH2]) | 337.9 |
| C-C | methyl radical ([CH3]) + CP(C)[CH]N | 328.3 |
| C-P | C[P]C(C)N + methyl radical ([CH3]) | 312.4 |
| C-P | C[CH]N + C[P]C | 267.7 |

**O=CC=C[N+](=O)[O-]**

| bond | radicals formed | bond dissociation enthalpy (kJ/mol) |
| --- | --- | --- |
| C-H | O=CC=[C][N+](=O)[O-] + hydrogen atom ([H]) | 488.8 |
| C-H | O=C[C]=C[N+](=O)[O-] + hydrogen atom ([H]) | 468.0 |
| C-C | formyl radical ([CH]=O) + [CH]=C[N+](=O)[O-] | 400.0 |
| C-H | O=[C]C=C[N+](=O)[O-] + hydrogen atom ([H]) | 344.1 |
| C-N | [CH]=CC=O + O=[N+][O-] | 284.3 |

**C1CC2CSCNC2C1**

| bond | radicals formed | bond dissociation enthalpy (kJ/mol) |
| --- | --- | --- |
| C-H | [CH]1CCC2CSCNC12 + hydrogen atom ([H]) | 409.1 |
| C-H | [CH]1CCC2NCSCC12 + hydrogen atom ([H]) | 408.0 |
| C-H | [CH]1CC2CSCNC2C1 + hydrogen atom ([H]) | 403.1 |
| N-H | C1CC2CSC[N]C2C1 + hydrogen atom ([H]) | 397.6 |
| C-H | C1C[C]2CSCNC2C1 + hydrogen atom ([H]) | 395.3 |
| C-H | [CH]1SCNC2CCCC12 + hydrogen atom ([H]) | 392.3 |
| C-H | C1C[C]2NCSCC2C1 + hydrogen atom ([H]) | 386.5 |
| C-H | [CH]1NC2CCCC2CS1 + hydrogen atom ([H]) | 377.8 |

**OCC#CCC1CC1**

| bond | radicals formed | bond dissociation enthalpy (kJ/mol) |
| --- | --- | --- |
| C-C | [C]#CCO + [CH2]C1CC1 | 510.5 |
| C-C | [CH2]O + [C]#CCC1CC1 | 498.8 |
| C-H | OCC#CCC1[CH]C1 + hydrogen atom ([H]) | 456.9 |
| C-H | OCC#CC[C]1CC1 + hydrogen atom ([H]) | 447.5 |
| O-H | [O]CC#CCC1CC1 + hydrogen atom ([H]) | 443.4 |
| C-C | [CH2]C#CCO + [CH]1CC1 | 365.6 |
| C-H | OCC#C[CH]C1CC1 + hydrogen atom ([H]) | 359.3 |
| C-H | O[CH]C#CCC1CC1 + hydrogen atom ([H]) | 350.9 |
| C-O | hydroxyl radical ([OH]) + [CH2]C#CCC1CC1 | 337.0 |